Conformers, calculated (isolated molecules, atoms numbered as in the SMILES, hydrogens last, machine-learned potential, ±0.4 kJ/mol):

Cc1cccc(NC(=O)CN(C)C)c1:

conformer	shape	relative energy (kJ/mol)
1	C5-C6-N7-C8 -179°; C6-N7-C8-O9 -1°; N7-C8-C10-N11 -25°; C8-C10-N11-C12 161°; hydrogen bond N7-H···N11 2.14 Å	0.00
2	C5-C6-N7-C8 1°; C6-N7-C8-O9 -1°; N7-C8-C10-N11 -25°; C8-C10-N11-C12 -76°; hydrogen bond N7-H···N11 2.14 Å	0.56
3	C5-C6-N7-C8 -179°; C6-N7-C8-O9 0°; N7-C8-C10-N11 172°; C8-C10-N11-C12 -63°	21.80
4	C5-C6-N7-C8 -177°; C6-N7-C8-O9 -1°; N7-C8-C10-N11 -102°; C8-C10-N11-C12 -64°	22.02
5	C5-C6-N7-C8 -175°; C6-N7-C8-O9 -1°; N7-C8-C10-N11 116°; C8-C10-N11-C12 -57°	22.31

C=C(C)[C@H](O)[C@@H](O)CBr:

conformer	shape	relative energy (kJ/mol)
1	C1-C2-C4-O5 -126°; C2-C4-O5-H16 -169°; C2-C4-C6-O7 178°; C4-C6-O7-H18 -178°; C4-C6-C8-Br9 -178°; hydrogen bond O5-H···O7 2.16 Å	0.00
2	C1-C2-C4-O5 -134°; C2-C4-O5-H16 -163°; C2-C4-C6-O7 172°; C4-C6-O7-H18 79°; C4-C6-C8-Br9 -67°; hydrogen bond O5-H···O7 2.16 Å	0.37
3	C1-C2-C4-O5 13°; C2-C4-O5-H16 50°; C2-C4-C6-O7 69°; C4-C6-O7-H18 39°; C4-C6-C8-Br9 68°; hydrogen bond O7-H···O5 2.15 Å	3.50
4	C1-C2-C4-O5 -137°; C2-C4-O5-H16 -81°; C2-C4-C6-O7 73°; C4-C6-O7-H18 169°; C4-C6-C8-Br9 -177°; hydrogen bond O5-H···O7 2.18 Å	4.87
5	C1-C2-C4-O5 -124°; C2-C4-O5-H16 69°; C2-C4-C6-O7 179°; C4-C6-O7-H18 -44°; C4-C6-C8-Br9 -59°; hydrogen bond O7-H···O5 2.17 Å	4.99